**Proton affinities of CC(=O)OC=CCS(C)(=O)=O (computed, isolated molecules, 298.15 K, ±0.02 eV)**

ion formed: atom, proton affinity (eV)
CC(=[OH+])OC=CCS(C)(=O)=O: O, 8.889
CC(=O)OC=CCS(C)(=O)=[OH+]: O, 8.870